Geometry of O=C(O)[C@H]1CCN(Cl)C(=O)C1, C6H8ClNO3 (calculated, isolated molecules, Å, at the energy minimum):

19
O=C(O)[C@H]1CCN(Cl)C(=O)C1
H -1.5632 -0.7862 -0.6981
Cl -1.3510 1.2362 3.2664
H -0.4462 1.5096 -0.9293
O -1.8963 -1.2684 2.0853
O 1.1173 -2.0542 -1.9767
C -0.7568 -1.0109 0.0045
O 0.8306 -0.0041 -2.8358
H 1.3594 -0.6968 0.1564
N -0.9341 0.7570 1.6892
C 0.5337 -0.3373 -0.4643
H 1.0832 1.3316 1.7148
H 1.2841 1.6775 -0.6873
C 0.1786 1.5232 1.1303
H -0.6567 -2.0911 0.0580
C -1.2312 -0.5542 1.3720
H 1.2860 -2.2353 -2.9100
H -0.0706 2.5767 1.2347
C 0.8393 -0.7390 -1.8842
C 0.3939 1.1656 -0.3258

Rotational constants (GHz): 2.295, 0.519, 0.442